Computed bond dissociation enthalpies of C[Si](C)(C)OC=CCN (isolated molecules, 298.15 K, machine-learned potential, ±0.5 kcal/mol)

bond	radicals formed	bond dissociation enthalpy (kcal/mol)
C-Si	[CH3] (methyl radical) + C[Si](C)OC=CCN	94.4
O-Si	C[Si](C)C + NCC=C[O]	97.1
C-O	C[Si](C)(C)[O] + [CH]=CCN	110.2
C-C	[CH]=CO[Si](C)(C)C + [CH2]N	94.2
C-N	[CH2]C=CO[Si](C)(C)C + [NH2] (amino radical)	68.9
C-H	[CH2][Si](C)(C)OC=CCN + [H] (hydrogen atom)	101.4
C-H	C[Si](C)(C)O[C]=CCN + [H] (hydrogen atom)	106.4
C-H	C[Si](C)(C)OC=[C]CN + [H] (hydrogen atom)	109.7
C-H	C[Si](C)(C)OC=C[CH]N + [H] (hydrogen atom)	78.2
N-H	C[Si](C)(C)OC=CC[NH] + [H] (hydrogen atom)	100.0